Electron affinities of radicals, calculated (gas phase, 298.15 K, ±2 kJ/mol)

radical	anion	electron affinity (kJ/mol)
CCCC(=O)C=CC[S]	CCCC(=O)C=CC[S-]	248.4
CC[CH]C(=O)C=CCS(C)(=O)=O	CC[CH-]C(=O)C=CCS(C)(=O)=O	251.0
CCCC(=O)C=C[CH]S(C)(=O)=O	CCCC(=O)C=C[CH-]S(C)(=O)=O	274.1
[CH2]S(=O)(=O)CC=CC(=O)CCC	[CH2-]S(=O)(=O)CC=CC(=O)CCC	252.8
CC[CH]C(=O)C=CCSC	CC[CH-]C(=O)C=CCSC	209.0